# Computed heats of reaction (gas phase, 298.15 K, ±2 to 4 kJ/mol)

reaction: reaction enthalpy (kJ/mol)
- C=CN1C=CCC1 + O ⇌ CC(O)N1C=CCC1: -46.0
- CC(C)(C)NCOC(=O)c1cc(Br)cc(F)n1 + O[N+](=O)[O-] ⇌ CC(C)(C)NCOC(=O)c1nc(F)cc(Br)c1[N+](=O)[O-] + O: -72.1
- FCC1C=CCC1 + Br ⇌ FCC1CCC(Br)C1: -70.8
- O=Cc1c[nH]c(C2CC2)n1 + CO ⇌ COC(O)c1c[nH]c(C2CC2)n1: -33.9